# Bond dissociation enthalpies (calculated, gas phase, 298.15 K, machine-learned potential, ±0.5 kcal/mol)

## CC(=O)c1cccc(C(=O)OCC(C)C)c1

bond	radicals formed	bond dissociation enthalpy (kcal/mol)
C-H	CC(=O)c1cc[c]c(C(=O)OCC(C)C)c1 + [H] (hydrogen atom)	113.7
C-H	CC(=O)c1c[c]cc(C(=O)OCC(C)C)c1 + [H] (hydrogen atom)	112.9
C-H	CC(=O)c1[c]c(C(=O)OCC(C)C)ccc1 + [H] (hydrogen atom)	112.9
C-H	CC(=O)c1[c]ccc(C(=O)OCC(C)C)c1 + [H] (hydrogen atom)	112.4
C-C	CC(=O)c1c[c]ccc1 + CC(C)CO[C]=O	107.6
C-H	[CH2]C(C)COC(=O)c1cccc(C(C)=O)c1 + [H] (hydrogen atom)	101.8
C-O	CC(=O)c1cccc([C]=O)c1 + CC(C)C[O]	100.9
C-H	CC(=O)c1cccc(C(=O)O[CH]C(C)C)c1 + [H] (hydrogen atom)	98.2
C-C	C[C]=O (acetyl radical) + CC(C)COC(=O)c1c[c]ccc1	98.1
C-H	C[C](C)COC(=O)c1cccc(C(C)=O)c1 + [H] (hydrogen atom)	97.4
C-H	[CH2]C(=O)c1cccc(C(=O)OCC(C)C)c1 + [H] (hydrogen atom)	96.7
C-O	CC(=O)c1cccc(C([O])=O)c1 + [CH2]C(C)C	90.9
C-C	C[CH]COC(=O)c1cccc(C(C)=O)c1 + [CH3] (methyl radical)	89.2
C-C	[CH2]OC(=O)c1cccc(C(C)=O)c1 + C[CH]C (isopropyl radical)	88.5
C-C	[CH3] (methyl radical) + CC(C)COC(=O)c1cccc([C]=O)c1	85.5

## NCCCOP(=O)(O)O

bond	radicals formed	bond dissociation enthalpy (kcal/mol)
O-P	NCCCO[P](=O)O + [OH] (hydroxyl radical)	124.5
O-P	NCCC[O] + O=[P](O)O	118.8
O-H	NCCCOP([O])(=O)O + [H] (hydrogen atom)	114.9
N-H	[NH]CCCOP(=O)(O)O + [H] (hydrogen atom)	100.6
C-O	[CH2]CCN + [O]P(=O)(O)O	100.3
C-H	NC[CH]COP(=O)(O)O + [H] (hydrogen atom)	100.2
C-C	[CH2]CN + [CH2]OP(=O)(O)O	97.6
C-H	NCC[CH]OP(=O)(O)O + [H] (hydrogen atom)	97.3
C-H	N[CH]CCOP(=O)(O)O + [H] (hydrogen atom)	95.2
C-N	[NH2] (amino radical) + [CH2]CCOP(=O)(O)O	92.3
C-C	[CH2]N + [CH2]COP(=O)(O)O	89.9

## O=C(CC1CC1)C[N+](=O)[O-]

bond	radicals formed	bond dissociation enthalpy (kcal/mol)
C-H	O=C(CC1[CH]C1)C[N+](=O)[O-] + [H] (hydrogen atom)	109.3
C-H	O=C(C[C]1CC1)C[N+](=O)[O-] + [H] (hydrogen atom)	106.4
C-H	O=C([CH][N+](=O)[O-])CC1CC1 + [H] (hydrogen atom)	96.2
C-C	[CH2]C(=O)C[N+](=O)[O-] + [CH]1CC1	92.5
C-H	O=C([CH]C1CC1)C[N+](=O)[O-] + [H] (hydrogen atom)	86.6
C-C	O=[C]C[N+](=O)[O-] + [CH2]C1CC1	83.2
C-C	O=[C]CC1CC1 + [CH2][N+](=O)[O-]	80.4
C-N	[CH2]C(=O)CC1CC1 + O=[N+][O-]	52.2